**Tautomeric equilibria, computed (gas phase, 298.15 K, ±1.4 to 3 kJ/mol)**

tautomer A	tautomer B	ΔH (A to B) (kJ/mol)	ΔG (A to B) (kJ/mol)	B at equilibrium (%)
CCC(N)C(=O)OCBr	CCC(=N)C(O)OCBr	61.7	63.3	<1
CCC(N)C(=O)OCBr	CCC(N)=C(O)OCBr	86.0	86.8	<1
CCC(N)C(=O)OCBr	CC=C(N)C(O)OCBr	73.2	73.3	<1
CCS(=O)(=O)NCOC(C)=O	C=C(O)OCNS(=O)(=O)CC	111.1	113.1	<1
CC(=O)C1CCC1(CC(C)(C)C)C(F)(F)F	CC(O)=C1CCC1(CC(C)(C)C)C(F)(F)F	37.1	37.9	<1
CC(=O)C1CCC1(CC(C)(C)C)C(F)(F)F	C=C(O)C1CCC1(CC(C)(C)C)C(F)(F)F	50.5	53.2	<1
COC(=O)c1cnc(NC(C)=O)nc1	COC(=O)c1cnc(=NC(C)=O)[nH]c1	45.5	45.9	<1
COC(=O)c1cnc(NC(C)=O)nc1	C=C(O)N=C1N=CC(=C(O)OC)C=N1	267.7	269.1	<1
COC(=O)c1cnc(NC(C)=O)nc1	C=C(O)Nc1ncc(C(=O)OC)cn1	70.8	72.7	<1
COC(=O)c1cnc(NC(C)=O)nc1	COC(=O)c1cnc(N=C(C)O)nc1	34.7	35.4	<1
O=C(CF)CCF	OC(=CF)CCF	36.5	39.2	<1
O=C(CF)CCF	OC(=CCF)CF	36.5	39.5	<1
NCC1C(=O)NC1c1ccco1	NCC1C(O)=NC1c1ccco1	68.2	69.8	<1
NCC1C(=O)NC1c1ccco1	NCC1=C(O)NC1c1ccco1	125.9	126.1	<1
C[Si](C)(CNC(=O)Nc1conn1)n1cnnn1	C[Si](C)(CN=C(O)Nc1conn1)n1cnnn1	56.4	59.0	<1
C[Si](C)(CNC(=O)Nc1conn1)n1cnnn1	C[Si](C)(CNC(O)=Nc1conn1)n1cnnn1	39.0	41.3	<1
C=COCCC(C)=O	C=COCCC(=C)O	46.4	51.6	<1
C=COCCC(C)=O	C=COCC=C(C)O	39.7	43.8	<1
COC(=O)C1CCC1c1ccc(N)cc1	COC(O)=C1CCC1c1ccc(N)cc1	120.8	118.4	<1
C=CCC(O)C(C)=O	C=CC=C(O)C(C)O	37.6	38.6	<1
C=CCC(O)C(C)=O	CC=CC(=O)C(C)O	-12.7	-14.0	>99
C=CCC(O)C(C)=O	CC=CC(O)C(C)=O	-4.8	-8.1	96
C=CCC(O)C(C)=O	C=C(O)C(=O)CCC	-26.3	-26.2	>99
O=C1CC(F)CN1O	OC1=CC(F)CN1O	81.4	82.6	<1
CCc1cocc1S	CCC1=COCC1=S	11.0	14.9	<1